# Conformers of C[C@@H](O)Cc1cc(Cl)c(O)c([N+](=O)[O-])c1/C=C(\CN)c1c[nH]nn1, calculated (gas phase, atoms numbered as in the SMILES, hydrogens last, ±0.1 kcal/mol)

conformer: shape | ΔE (kcal/mol)
- 1: C1-C2-O3-H29 -58°; C1-C2-C4-C5 177°; C2-C4-C5-C6 103°; C7-C9-O10-H33 171°; C9-C11-N12-O13 -155°; hydrogen bond O10-H···O14 1.72 Å; hydrogen bond N19-H···N24 2.29 Å | 0.00
- 2: C1-C2-O3-H29 53°; C1-C2-C4-C5 179°; C2-C4-C5-C6 107°; C7-C9-O10-H33 170°; C9-C11-N12-O13 25°; hydrogen bond O10-H···O13 1.73 Å; hydrogen bond N19-H···N24 2.28 Å | 0.57
- 3: C1-C2-O3-H29 -175°; C1-C2-C4-C5 -177°; C2-C4-C5-C6 -79°; C7-C9-O10-H33 -170°; C9-C11-N12-O13 -27°; hydrogen bond O10-H···O13 1.74 Å | 0.97
- 4: C1-C2-O3-H29 -64°; C1-C2-C4-C5 174°; C2-C4-C5-C6 90°; C7-C9-O10-H33 171°; C9-C11-N12-O13 29°; hydrogen bond O10-H···O13 1.74 Å | 1.26
- 5: C1-C2-O3-H29 -177°; C1-C2-C4-C5 66°; C2-C4-C5-C6 77°; C7-C9-O10-H33 -167°; C9-C11-N12-O13 -35°; hydrogen bond O10-H···O13 1.78 Å | 2.07